## Computed bond lengths and angles of O=C(CS)c1cccc(S)c1 (gas phase, atoms numbered as in the SMILES, hydrogens last)

| bond | length (Å) |
| --- | --- |
| O1=C2 | 1.215 |
| C2-C3 | 1.512 |
| C3-S4 | 1.816 |
| C2-C5 | 1.493 |
| C5:C6 | 1.394 |
| C6:C7 | 1.390 |
| C7:C8 | 1.387 |
| C8:C9 | 1.398 |
| C9-S10 | 1.762 |
| C9:C11 | 1.389 |
| C11:C5 | 1.395 |

| angle | value (degrees) |
| --- | --- |
| O1-C2-C3 | 119.2 |
| O1-C2-C5 | 121.1 |
| C3-C2-C5 | 119.7 |
| C2-C3-S4 | 110.3 |
| C2-C5-C6 | 122.7 |
| C2-C5-C11 | 117.3 |
| C6-C5-C11 | 120.0 |
| C5-C6-C7 | 119.6 |
| C6-C7-C8 | 120.5 |
| C7-C8-C9 | 120.1 |
| C8-C9-S10 | 117.7 |
| C8-C9-C11 | 119.5 |
| S10-C9-C11 | 122.8 |
| C9-C11-C5 | 120.3 |